## Calculated heats of reaction (gas phase, 298.15 K, machine-learned potential, ±0.7 kcal/mol)

reaction	type	reaction enthalpy (kcal/mol)	ΔG (kcal/mol)	log10 K
CS(=O)(=O)c1ccnc(C=O)c1 + O (water) ⇌ CS(=O)(=O)c1ccnc(C(O)O)c1	hydration of the carbonyl group	-6.9	4.5	-3.3
CS(=O)(=O)c1ccnc(C=O)c1 + [H][H] (hydrogen) ⇌ CS(=O)(=O)c1ccnc(CO)c1	hydrogenation of the C=O bond	-18.4	-9.8	7.2